A relaxed molecule, calculated positions (Å). Atoms in the order of the SMILES, hydrogens last

atom	x (Å)	y (Å)	z (Å)
C1	-0.029	2.270	0.058
C2	-0.068	1.189	0.839
C3	-0.004	1.278	2.336
C4	-0.180	-0.203	0.306
C5	0.945	-1.213	0.658
C6	0.766	-1.833	-0.743
C7	0.085	-0.520	-1.183
C8	-1.074	-0.625	-2.127
F9	-1.646	0.595	-2.324
F10	-2.045	-1.432	-1.614
H11	0.051	3.260	0.486
H12	-0.101	2.198	-1.017
H13	0.051	2.312	2.670
H14	-0.886	0.815	2.784
H15	0.865	0.743	2.720
H16	-1.142	-0.634	0.597
H17	1.903	-0.699	0.744
H18	0.800	-1.856	1.522
H19	1.657	-2.145	-1.280
H20	0.047	-2.650	-0.721
H21	0.810	0.177	-1.604
H22	-0.802	-1.027	-3.104

SMILES: C=C(C)[C@@H]1CC[C@H]1C(F)F